# Proton affinities of COCC(C)CBr (computed, isolated molecules, 298.15 K, ±1.8 kJ/mol)

ion formed,atom,proton affinity (kJ/mol)
C[OH+]CC(C)CBr,O,839.6